Computed vibrations (gas phase, harmonic)

**NN[C@@](O)(O[C@@H]1C[C@@H](S(N)(=O)=O)S1)c1cnc(Cl)[nH]1, C7H12ClN5O4S2**

Harmonic vibrations (cm^-1): 19, 25, 34, 48, 65, 82, 100, 136, 156, 179, 199, 219, 222, 246, 282, 298, 325, 350, 354, 372, 400, 420, 436, 474, 499, 526, 546, 550, 563, 585, 609, 638, 649, 687, 700, 718, 730, 758, 804, 841, 858, 891, 934, 957, 979, 991, 1004, 1040, 1069, 1079, 1089, 1121, 1145, 1153, 1169, 1182, 1193, 1208, 1226, 1253, 1286, 1295, 1298, 1325, 1367, 1389, 1404, 1413, 1463, 1475, 1479, 1487, 1592, 1611, 1670, 3081, 3118, 3138, 3151, 3249, 3472, 3489, 3537, 3597, 3650, 3661, 3673
Zero-point energy: 6.184 eV
Entropy at 298.15 K (vibrations below 60 cm^-1 counted as 60): 595.3 J/(mol K)
Rotational constants (GHz): 0.758, 0.113, 0.107

**NN[C@@](O)(O[C@H]1C[C@H](S(N)(=O)=O)S1)c1cnc(Cl)[nH]1, C7H12ClN5O4S2**

Harmonic vibrations (cm^-1): 9, 18, 40, 50, 65, 89, 103, 127, 155, 172, 193, 214, 226, 258, 273, 303, 316, 348, 356, 384, 404, 413, 437, 454, 511, 524, 529, 545, 558, 600, 611, 618, 661, 681, 706, 717, 761, 784, 828, 837, 860, 906, 936, 955, 982, 990, 995, 1033, 1036, 1074, 1087, 1112, 1141, 1158, 1161, 1170, 1190, 1192, 1235, 1252, 1278, 1289, 1291, 1319, 1372, 1391, 1408, 1445, 1467, 1479, 1480, 1498, 1585, 1627, 1662, 3081, 3111, 3128, 3147, 3264, 3483, 3495, 3541, 3605, 3657, 3658, 3664
Zero-point energy: 6.185 eV
Entropy at 298.15 K (vibrations below 60 cm^-1 counted as 60): 595.8 J/(mol K)
Rotational constants (GHz): 0.436, 0.154, 0.130

**C#CN[C@@]1(NC)[C@H](NN)CSCCN1C, C9H19N5S**

Harmonic vibrations (cm^-1): 77, 90, 113, 137, 150, 151, 180, 188, 204, 225, 233, 251, 261, 291, 308, 334, 372, 376, 389, 405, 440, 447, 489, 517, 531, 546, 583, 640, 656, 661, 695, 712, 762, 798, 840, 872, 901, 951, 968, 984, 1009, 1019, 1072, 1097, 1104, 1115, 1147, 1153, 1156, 1165, 1179, 1197, 1216, 1233, 1268, 1287, 1297, 1317, 1326, 1340, 1368, 1375, 1402, 1451, 1455, 1462, 1464, 1481, 1488, 1491, 1501, 1507, 1523, 1528, 1536, 1641, 2188, 2973, 3018, 3019, 3043, 3052, 3068, 3071, 3094, 3099, 3112, 3125, 3133, 3147, 3447, 3464, 3474, 3507, 3523, 3578
Zero-point energy: 8.011 eV
Entropy at 298.15 K (vibrations below 60 cm^-1 counted as 60): 518.4 J/(mol K)
Rotational constants (GHz): 0.737, 0.513, 0.403